**Geometry and vibrations (calculated, isolated molecules, Å, at the energy minimum)**

**CC[Si@@](C)(COC)[C@@H]1C[C@H](S(=O)(=O)Nc2nnns2)SO1, C9H18N4O4S3Si**

39
C9H18N4O4S3Si
H 3.699 3.127 -1.610
C -1.801 -0.287 2.713
H 3.425 3.678 0.059
Si 1.411 -0.193 0.028
S -1.525 1.496 2.575
N -2.829 -1.978 -2.537
C -3.235 -0.651 -0.600
C 2.680 1.179 -0.192
C 0.316 -0.321 -1.470
N -3.099 0.068 -1.687
C 0.336 0.176 1.556
H 2.941 -1.697 1.289
H -3.547 0.975 0.575
H -0.337 0.553 -1.489
H 0.412 -0.513 -3.632
H 1.618 -2.607 0.558
H 3.458 0.851 -0.900
C 2.932 3.401 -0.878
O -4.373 -0.077 2.907
N -3.497 -0.035 0.599
H 0.960 0.409 2.428
O -0.497 1.321 1.282
H -1.837 -0.573 3.763
H 1.702 0.469 -2.944
C -0.644 -0.941 1.930
C 2.317 -1.785 0.399
O -3.455 -2.143 1.853
H 3.197 1.391 0.756
H 1.755 -1.288 -2.801
H -0.334 -1.195 -1.361
C 1.093 -0.421 -2.787
H -1.043 -1.416 1.032
H 2.966 -2.063 -0.433
H 2.363 4.247 -1.250
H -0.170 -1.715 2.529
N -2.869 -0.725 -2.762
O 2.028 2.338 -0.676
S -3.416 -0.734 2.088
S -3.098 -2.325 -0.907

Frequencies (harmonic, cm-1): 18, 34, 42, 50, 53, 64, 70, 79, 83, 99, 114, 138, 144, 154, 168, 178, 188, 208, 219, 240, 241, 244, 276, 296, 304, 321, 327, 368, 398, 441, 463, 484, 519, 547, 577, 585, 607, 631, 658, 679, 680, 708, 722, 722, 737, 749, 768, 779, 826, 841, 857, 889, 919, 951, 968, 984, 989, 996, 1011, 1035, 1042, 1083, 1152, 1162, 1172, 1183, 1207, 1213, 1240, 1261, 1265, 1268, 1278, 1280, 1293, 1321, 1332, 1336, 1355, 1376, 1413, 1424, 1454, 1465, 1467, 1469, 1487, 1490, 1498, 1508, 1514, 1515, 1519, 2946, 2980, 2992, 2993, 3021, 3027, 3031, 3049, 3064, 3080, 3098, 3104, 3109, 3112, 3114, 3128, 3139, 3571
Zero-point energy: 765.8 kJ/mol
Entropy at 298.15 K (vibrations below 60 cm^-1 counted as 60): 702.5 J/(mol K)
Rotational constants (GHz): 0.311, 0.185, 0.145

**CC[Si@@](C)(COC)[C@H]1C[C@@H](S(=O)(=O)Nc2nnns2)SO1, C9H18N4O4S3Si**

39
C9H18N4O4S3Si
H -1.104 2.410 2.222
O 0.788 -3.226 -2.044
H -2.001 3.854 1.772
C -0.937 0.699 -1.315
C -1.283 -1.658 -2.044
H 2.221 -1.193 2.240
O -1.719 0.056 -0.287
O 1.836 -0.360 0.380
Si 0.351 1.801 -0.454
S -1.950 -3.774 1.636
H 0.654 -0.701 -1.890
H -0.938 3.866 -0.488
C 1.197 0.810 0.910
H -2.330 2.317 0.973
C -0.487 3.279 0.318
N 0.026 -2.491 0.179
H 1.960 1.455 1.366
C 1.600 2.310 -1.740
H 1.122 2.801 -2.589
N -2.094 -3.160 3.199
C 2.745 -0.926 1.320
H -1.653 -2.044 -2.994
H 0.710 -1.717 0.198
C -0.721 -2.635 1.323
N -0.467 -1.881 2.367
H 0.290 3.919 0.747
C -0.357 -0.428 -2.192
O -1.338 -4.105 -1.089
C -1.542 2.948 1.381
S -2.656 -1.103 -1.027
H 2.320 3.011 -1.315
H 0.502 0.518 1.703
S -0.412 -3.041 -1.301
H 3.170 -1.815 0.861
H -0.311 -0.121 -3.235
H 2.155 1.448 -2.113
H -1.619 1.301 -1.928
H 3.541 -0.214 1.543
N -1.271 -2.211 3.408

Frequencies (harmonic, cm-1): 25, 41, 49, 56, 65, 77, 89, 105, 108, 121, 142, 146, 156, 161, 168, 188, 200, 211, 224, 239, 247, 270, 284, 292, 319, 330, 350, 370, 376, 418, 486, 518, 559, 578, 595, 611, 636, 660, 668, 687, 704, 724, 727, 733, 741, 765, 800, 816, 821, 840, 847, 913, 931, 952, 962, 976, 985, 993, 1005, 1038, 1047, 1093, 1122, 1152, 1164, 1187, 1198, 1212, 1256, 1262, 1268, 1275, 1278, 1280, 1293, 1325, 1338, 1342, 1349, 1408, 1425, 1442, 1455, 1463, 1468, 1468, 1488, 1499, 1507, 1509, 1516, 1518, 1555, 2978, 2996, 3014, 3019, 3029, 3041, 3044, 3055, 3073, 3095, 3100, 3110, 3113, 3117, 3122, 3128, 3140, 3177
Zero-point energy: 769.3 kJ/mol
Entropy at 298.15 K (vibrations below 60 cm^-1 counted as 60): 682.8 J/(mol K)
Rotational constants (GHz): 0.323, 0.197, 0.177

**CC[Si@@](C)(COC)[C@H]1C[C@H](S(=O)(=O)Nc2nnns2)SO1, C9H18N4O4S3Si**

39
C9H18N4O4S3Si
H -2.694 2.768 0.453
C -2.322 2.754 -0.575
O 0.680 -3.202 2.567
N 4.330 -1.609 4.023
C -1.236 3.821 -0.755
S 1.841 0.545 1.185
C 0.064 -0.457 -4.214
H -0.805 -1.757 0.462
S 0.737 -1.781 2.683
H 1.008 0.095 -4.196
N 5.362 -2.481 3.916
H 0.242 -1.204 -0.855
S 3.440 -3.759 3.064
C 1.196 -1.140 1.073
N 2.031 -1.456 3.655
O -0.340 -1.019 3.213
H -0.562 -0.056 -5.017
H -0.366 3.605 -0.138
H 0.012 1.581 -2.594
H -2.890 -1.174 -1.281
H -1.543 1.428 -3.413
O 0.636 1.223 0.245
H -3.992 0.147 -1.659
H -0.972 0.522 1.349
H 2.106 -0.499 3.976
H -3.664 -0.263 0.024
H -1.606 4.809 -0.484
C -0.550 0.409 0.343
N 5.082 -3.626 3.434
H -0.899 3.870 -1.790
C -3.216 -0.182 -0.967
C -0.051 -1.023 0.178
H 1.935 -1.837 0.680
Si -1.785 1.010 -0.971
H 0.263 -1.508 -4.404
O -0.597 -0.367 -2.970
C -0.906 0.980 -2.636
H -3.186 2.990 -1.204
C 3.217 -2.155 3.600

Frequencies (harmonic, cm-1): 15, 20, 26, 43, 47, 53, 64, 81, 85, 97, 111, 132, 137, 148, 158, 173, 180, 212, 221, 230, 242, 254, 271, 285, 319, 332, 349, 365, 375, 393, 496, 507, 529, 538, 587, 595, 626, 640, 658, 666, 680, 705, 723, 728, 737, 746, 764, 795, 816, 830, 852, 888, 914, 948, 964, 968, 982, 986, 1018, 1046, 1055, 1079, 1142, 1153, 1184, 1192, 1200, 1211, 1246, 1259, 1267, 1269, 1278, 1281, 1292, 1323, 1331, 1333, 1369, 1375, 1421, 1428, 1455, 1462, 1468, 1468, 1487, 1488, 1498, 1510, 1512, 1516, 1518, 2960, 2998, 3006, 3018, 3019, 3031, 3038, 3058, 3059, 3070, 3097, 3106, 3113, 3121, 3122, 3131, 3136, 3563
Zero-point energy: 766.0 kJ/mol
Entropy at 298.15 K (vibrations below 60 cm^-1 counted as 60): 707.3 J/(mol K)
Rotational constants (GHz): 0.465, 0.109, 0.106

**CC[Si@@](C)(COC)C[P@@](C)c1nncc2csnc12, C12H20N3OPSSi**

39
C12H20N3OPSSi
C -0.449 -0.143 1.849
C -0.150 0.411 -1.475
H 0.262 -1.892 -3.640
C -0.402 2.603 -0.686
C -1.830 1.723 2.609
H -1.466 -3.135 -1.414
H 2.670 -0.448 -2.947
H -0.043 -2.601 0.366
H -1.197 0.197 -1.229
H 3.312 -1.585 -1.763
H -1.958 -1.814 -2.453
C -1.321 -2.697 -2.401
H 0.756 -3.250 -2.663
Si 0.892 -1.163 -1.390
H 0.014 3.308 0.032
H -0.131 0.772 -2.515
N 0.387 1.636 3.348
C 0.888 -2.036 0.279
C -0.575 1.067 2.617
H -3.857 1.569 1.784
H -1.451 2.408 -0.441
H 3.269 -0.477 1.240
C 2.640 -0.735 -1.895
C -2.872 1.123 1.845
N -2.703 0.017 1.181
C -1.781 2.866 3.389
H 3.031 0.099 -1.311
H 2.101 0.791 0.784
H 1.694 -2.778 0.256
H -0.354 3.037 -1.690
S -0.227 2.982 4.029
C 2.383 0.076 1.554
H -1.687 -3.411 -3.138
O 0.360 1.420 -0.611
N -1.478 -0.623 1.192
P 1.069 -1.164 1.885
C 0.149 -2.340 -2.648
H -2.557 3.585 3.595
H 2.611 0.602 2.477

Frequencies (harmonic, cm-1): 22, 28, 40, 52, 79, 92, 106, 117, 123, 127, 145, 150, 173, 174, 188, 209, 218, 233, 238, 248, 256, 266, 281, 329, 366, 372, 382, 428, 486, 510, 569, 578, 587, 605, 638, 645, 672, 697, 722, 730, 744, 769, 787, 798, 806, 819, 846, 852, 876, 901, 914, 920, 927, 962, 969, 975, 983, 1007, 1042, 1103, 1152, 1154, 1168, 1183, 1212, 1255, 1266, 1272, 1288, 1289, 1299, 1320, 1334, 1391, 1397, 1413, 1421, 1456, 1459, 1460, 1464, 1467, 1472, 1487, 1492, 1496, 1505, 1515, 1517, 1520, 1600, 2948, 2990, 3012, 3018, 3018, 3028, 3035, 3039, 3048, 3053, 3086, 3105, 3105, 3109, 3117, 3124, 3130, 3158, 3174, 3245
Zero-point energy: 808.3 kJ/mol
Entropy at 298.15 K (vibrations below 60 cm^-1 counted as 60): 652.8 J/(mol K)
Rotational constants (GHz): 0.519, 0.208, 0.193

**CC[Si@@](C)(COC)C[P@](C)c1nncc2csnc12, C12H20N3OPSSi**

39
C12H20N3OPSSi
H -2.896 -0.695 -4.443
H 4.159 1.467 -0.378
P -0.682 -1.062 0.731
N -3.707 -1.595 -0.084
C -3.428 -1.159 -2.367
N -0.724 -0.736 -1.974
C -4.791 -1.410 -2.322
H 2.751 0.410 4.729
H 1.722 2.688 -1.332
C 1.725 1.511 1.828
H 2.724 2.102 4.178
H 1.615 -1.422 1.123
H 2.199 2.503 1.851
C 1.084 -0.977 0.273
H -1.931 -3.093 1.218
H -0.762 3.087 -1.462
C 3.641 0.507 -0.338
C -0.876 -2.856 1.097
C -0.323 2.473 -0.676
C -2.543 -0.810 -3.426
H 1.200 1.208 4.374
C 2.250 1.120 4.077
H 0.673 1.656 2.110
S -5.196 -1.753 -0.724
C -2.867 -1.278 -1.072
H -5.512 -1.402 -3.123
C -1.455 -1.045 -0.931
H -0.363 -3.063 2.036
H 3.745 0.030 -1.314
H -1.047 1.697 -0.423
H 4.143 -0.116 0.403
H 0.890 1.325 -2.052
O 2.360 0.640 2.758
Si 1.845 0.734 0.110
H -0.206 3.103 0.206
H -0.443 -3.475 0.311
C 1.017 1.878 -1.119
H 1.281 -1.582 -0.615
N -1.270 -0.609 -3.238

Frequencies (harmonic, cm-1): 16, 24, 37, 55, 80, 82, 92, 105, 109, 129, 136, 148, 160, 171, 184, 197, 203, 217, 233, 243, 246, 276, 280, 310, 356, 375, 385, 426, 487, 514, 571, 581, 590, 606, 648, 659, 682, 705, 725, 729, 743, 770, 788, 800, 808, 824, 845, 849, 876, 899, 910, 916, 925, 958, 967, 982, 989, 1005, 1044, 1079, 1129, 1156, 1169, 1184, 1210, 1245, 1273, 1281, 1286, 1287, 1299, 1314, 1328, 1390, 1394, 1415, 1416, 1452, 1460, 1464, 1467, 1468, 1472, 1477, 1487, 1497, 1504, 1514, 1516, 1522, 1600, 2953, 2990, 2994, 3014, 3018, 3028, 3030, 3032, 3047, 3075, 3086, 3099, 3104, 3110, 3117, 3121, 3129, 3142, 3176, 3245
Zero-point energy: 807.1 kJ/mol
Entropy at 298.15 K (vibrations below 60 cm^-1 counted as 60): 661.9 J/(mol K)
Rotational constants (GHz): 0.536, 0.164, 0.145

**CC[Si@@](CC(=O)Nc1nncs1)(c1noc(B(O)O)n1)[C@@H](O)F, C9H13BFN5O5SSi**

36
C9H13BFN5O5SSi
C -0.952 2.456 -0.352
F 3.263 0.574 0.645
H 2.983 -1.391 0.363
N -0.401 1.277 -0.298
H -0.343 -1.162 4.183
C 1.475 -0.335 3.303
H -1.233 -1.542 1.517
O 0.231 -3.302 -0.664
O -0.866 3.099 0.814
H 0.084 -2.691 1.774
H -1.136 -0.479 -0.754
H 1.362 0.330 -1.136
N -0.950 -0.583 -4.511
C -0.280 -2.280 -0.257
Si 0.949 -0.396 1.529
B -1.690 3.101 -1.613
H -0.314 0.600 4.118
H 0.652 -0.257 5.313
S -0.214 -2.761 -3.373
C 0.056 1.180 1.009
O -1.901 2.380 -2.712
N -1.149 -0.386 -3.169
C 0.298 -0.286 4.284
H 2.115 0.541 3.427
H -1.920 4.824 -0.723
H 2.104 -1.206 3.503
C -0.481 -1.766 -4.757
C 2.396 -0.474 0.289
H -1.603 1.450 -2.746
H -0.254 -2.101 -5.756
O 2.032 -0.359 -1.037
C -0.816 -1.436 -2.464
N -0.196 2.245 1.718
O -2.113 4.387 -1.553
C -0.234 -1.834 1.181
N -0.954 -1.416 -1.095

Frequencies (harmonic, cm-1): 25, 30, 44, 48, 58, 72, 84, 86, 94, 101, 105, 117, 138, 140, 159, 161, 170, 222, 238, 258, 278, 304, 325, 335, 361, 379, 414, 433, 460, 515, 536, 547, 556, 573, 587, 606, 627, 635, 669, 677, 689, 698, 715, 735, 755, 772, 776, 811, 819, 825, 844, 866, 915, 970, 978, 983, 988, 1004, 1016, 1041, 1043, 1078, 1105, 1113, 1139, 1184, 1206, 1253, 1256, 1265, 1273, 1275, 1281, 1336, 1341, 1355, 1422, 1444, 1453, 1461, 1469, 1473, 1486, 1511, 1520, 1528, 1572, 1595, 1763, 3033, 3038, 3048, 3074, 3082, 3112, 3114, 3121, 3243, 3474, 3495, 3720, 3886
Zero-point energy: 664.0 kJ/mol
Entropy at 298.15 K (vibrations below 60 cm^-1 counted as 60): 687.6 J/(mol K)
Rotational constants (GHz): 0.261, 0.204, 0.136